Enthalpies of isomers (computed, gas phase, 298.15 K)

C18H25FOS (±0.013 eV):

isomer	enthalpy above the lowest of these (eV)
CC(C)(C)[C@H]1C[C@]2(Oc3ccccc3F)CCCC[C@@H]2S1	0.000
CC(C)(C)[C@H]1C[C@@]2(Oc3ccccc3F)CCCC[C@@H]2S1	0.030
CC(C)(C)[C@H]1C[C@@]2(Oc3ccccc3F)CCCC[C@H]2S1	0.038
CC(C)(C)[C@H]1C[C@]2(Oc3ccccc3F)CCCC[C@H]2S1	0.141

C2H5NO4 (±0.014 eV):

isomer	enthalpy above the lowest of these (eV)
O=C(O)N(O)CO	0.000
O=C(O)[C@H](O)NO	0.166
CON(O)C(=O)O	1.762
O=[N+]([O-])OCCO	3.171
COCO[N+](=O)[O-]	3.433
COOC[N+](=O)[O-]	4.786

C6H3ClF3N (±0.02 eV):

isomer	enthalpy above the lowest of these (eV)
FC(F)(F)c1ccc(Cl)nc1	0.000
FC(F)(F)c1ccnc(Cl)c1	0.017
FC(F)(F)c1cc(Cl)ccn1	0.052
FC(F)(F)c1ccc(Cl)cn1	0.075
FC(F)(F)c1cccnc1Cl	0.098

C12H17F3N4O2S (±0.04 eV):

isomer	enthalpy above the lowest of these (eV)
C[C@](C(N)=O)(c1ncsc1CN)N1CC[C@@H](OC(F)(F)F)C1	0.000
C=C(c1ncon1)[C@H](O)[C@@H](C[C@]1(N)NCCCS1)C(F)(F)F	1.774